Bond dissociation enthalpies of C=NC(=O)CCC#N, computed (isolated molecules, 298.15 K, machine-learned potential, ±1.9 kJ/mol)

| bond | radicals formed | bond dissociation enthalpy (kJ/mol) |
| --- | --- | --- |
| C-C | [CH2]CC(=O)N=C + [C]#N | 503 |
| C-H | [CH]=NC(=O)CCC#N + [H] (hydrogen atom) | 411 |
| C-H | C=NC(=O)[CH]CC#N + [H] (hydrogen atom) | 395 |
| C-H | C=NC(=O)C[CH]C#N + [H] (hydrogen atom) | 390 |
| C-C | [CH2]C(=O)N=C + [CH2]C#N | 325 |
| C-N | C=[N] + N#CCC[C]=O | 313 |
| C-C | C=N[C]=O + [CH2]CC#N | 297 |